# Electron affinities of radicals, computed (isolated molecules, 298.15 K, machine-learned potential, ±0.5 kcal/mol)

radical: anion | electron affinity (kcal/mol)
- CC(C)(C#N)[CH]C=O: CC(C)(C#N)[CH-]C=O | 57.0